## Electron affinities of radicals, calculated (isolated molecules, 298.15 K, from a machine-learned potential, ±1.8 kJ/mol)

| radical | anion | electron affinity (kJ/mol) |
| --- | --- | --- |
| [NH]CN1CCN=N1 | [NH-]CN1CCN=N1 | 146 |